Calculated conformers (isolated molecules, atoms numbered as in the SMILES, hydrogens last, ±0.4 kJ/mol)

**C(=N/c1ccc2nncnc2c1)/[C@H]1C[C@@H]2CCCC[C@@H]2S1**

conformer	shape	relative energy (kJ/mol)
1	C1-N2-C3-C4 -118°; N2-C1-C13-C14 141°; C14 on C15 axial; S21 on C20 equatorial	0.0
2	C1-N2-C3-C4 81°; N2-C1-C13-C14 139°; C14 on C15 axial; S21 on C20 equatorial	1.0
3	C1-N2-C3-C4 105°; N2-C1-C13-C14 128°; C14 on C15 axial; S21 on C20 equatorial	1.9

**C(=N\c1ccc2nncnc2c1)/[C@H]1C[C@H]2CCCC[C@H]2S1**

conformer	shape	relative energy (kJ/mol)
1	C1-N2-C3-C4 -134°; N2-C1-C13-C14 13°; C14 on C15 equatorial; S21 on C20 axial	0.0
2	C1-N2-C3-C4 -134°; N2-C1-C13-C14 9°; C14 on C15 equatorial; S21 on C20 axial	0.0
3	C1-N2-C3-C4 -131°; N2-C1-C13-C14 127°; C14 on C15 equatorial; S21 on C20 axial	1.9
4	C1-N2-C3-C4 131°; N2-C1-C13-C14 125°	11.6
5	C1-N2-C3-C4 -129°; N2-C1-C13-C14 131°	12.0

**C=C(C)CCCC(=O)O**

conformer	shape	relative energy (kJ/mol)
1	C1-C2-C4-C5 -115°; C2-C4-C5-C6 57°; C4-C5-C6-C7 67°; C5-C6-C7-O8 13°; C6-C7-O9-H21 -178°	0.0
2	C1-C2-C4-C5 -107°; C2-C4-C5-C6 63°; C4-C5-C6-C7 -82°; C5-C6-C7-O8 -31°; C6-C7-O9-H21 177°	0.3
3	C1-C2-C4-C5 111°; C2-C4-C5-C6 -180°; C4-C5-C6-C7 -71°; C5-C6-C7-O8 -14°; C6-C7-O9-H21 178°	2.0
4	C1-C2-C4-C5 -1°; C2-C4-C5-C6 -180°; C4-C5-C6-C7 -179°; C5-C6-C7-O8 -1°; C6-C7-O9-H21 180°	2.9
5	C1-C2-C4-C5 -108°; C2-C4-C5-C6 180°; C4-C5-C6-C7 -70°; C5-C6-C7-O8 -11°; C6-C7-O9-H21 178°	3.3